# Vibrations, calculated (isolated molecules, harmonic)

## CC(=O)[C@@]12CCN[C@H]1CCCN(C(F)(F)F)[C@H](C#N)C2, C13H18F3N3O

Frequencies (harmonic, cm-1): 42, 51, 54, 75, 94, 101, 115, 125, 175, 181, 198, 217, 235, 259, 281, 302, 304, 338, 349, 383, 402, 423, 436, 476, 495, 530, 564, 571, 595, 615, 633, 650, 684, 702, 716, 760, 802, 816, 858, 895, 899, 918, 961, 969, 977, 996, 1016, 1032, 1046, 1057, 1079, 1085, 1105, 1122, 1143, 1148, 1164, 1184, 1206, 1208, 1229, 1241, 1252, 1263, 1295, 1299, 1310, 1321, 1328, 1344, 1361, 1365, 1383, 1390, 1399, 1410, 1418, 1424, 1442, 1448, 1459, 1478, 1484, 1490, 1501, 1505, 1519, 1532, 1744, 2282, 2889, 2978, 3039, 3046, 3049, 3058, 3061, 3067, 3091, 3095, 3097, 3110, 3115, 3119, 3138, 3148, 3174, 3529
Zero-point energy: 817 kJ/mol
Entropy at 298.15 K (vibrations below 60 cm^-1 counted as 60): 578.5 J/(mol K)
Rotational constants (GHz): 0.549, 0.275, 0.263

## C=CCN/C=C\Cl, C5H8ClN

Frequencies (harmonic, cm-1): 45, 101, 138, 187, 293, 326, 459, 545, 578, 634, 678, 693, 782, 906, 915, 944, 965, 1020, 1051, 1116, 1197, 1242, 1318, 1336, 1351, 1396, 1454, 1484, 1489, 1693, 1706, 3034, 3072, 3145, 3156, 3186, 3243, 3266, 3579
Zero-point energy: 321 kJ/mol
Entropy at 298.15 K (vibrations below 60 cm^-1 counted as 60): 370.4 J/(mol K)
Rotational constants (GHz): 4.218, 1.125, 1.019